Reaction enthalpies from bond strengths, calculated (gas phase, 298.15 K, bond dissociation enthalpies in kJ/mol, ±2 kJ/mol)

CSc1ccccc1C + N → CSc1cccc(N)c1C + [H][H]; broken C-H in CSc1ccccc1C 469.5, N-H in N 448.6; formed C-N in CSc1cccc(N)c1C 434.1, H-H in [H][H] 435.4; ΔH 918.1 - 869.5 = 48.6 kJ/mol

CSc1ccccc1C(C)=O + S → CS + CSc1ccccc1C=O; broken C-C in CSc1ccccc1C(C)=O 344.9, S-H in S 380.5; formed C-S in CS 311.1, C-H in CSc1ccccc1C=O 377.9; ΔH 725.4 - 689.0 = 36.4 kJ/mol